# Conformers (calculated, gas phase, atoms numbered as in the SMILES, hydrogens last, from a machine-learned potential, ±0.004 eV)

## CS(=O)(=O)c1ncnc2c1CCN[C@H](CC(N)=O)N2

| conformer | shape | energy above the lowest (eV) |
| --- | --- | --- |
| 1 | C1-S2-C5-N6 -7°; N13-C14-C15-C16 71°; C14-C15-C16-N17 -47°; C15-C16-N17-H32 179°; hydrogen bond N17-H···N13 2.09 Å | 0.000 |
| 2 | C1-S2-C5-N6 -8°; N13-C14-C15-C16 179°; C14-C15-C16-N17 -115°; C15-C16-N17-H32 -178°; hydrogen bond N19-H···O18 2.02 Å | 0.025 |
| 3 | C1-S2-C5-N6 8°; N13-C14-C15-C16 176°; C14-C15-C16-N17 -107°; C15-C16-N17-H32 178°; hydrogen bond N19-H···O18 2.12 Å | 0.071 |
| 4 | C1-S2-C5-N6 4°; N13-C14-C15-C16 -57°; C14-C15-C16-N17 -25°; C15-C16-N17-H32 -14° | 0.098 |

## C=Cc1ccc2cc(N(C)C)oc2c1

| conformer | shape | energy above the lowest (eV) |
| --- | --- | --- |
| 1 | C1-C2-C3-C4 -173°; C7-C8-N9-C10 -7° | 0.000 |
| 2 | C1-C2-C3-C4 8°; C7-C8-N9-C10 -7° | 0.005 |

## O=C(O)[C@H]1CCC[C@@H]([N+](=O)[O-])C1

| conformer | shape | energy above the lowest (eV) |
| --- | --- | --- |
| 1 | O1-C2-O3-H13 0°; O1-C2-C4-C5 -113°; C7-C8-N9-O10 -120°; C2 on C4 equatorial; N9 on C8 equatorial | 0.000 |
| 2 | O1-C2-O3-H13 -1°; O1-C2-C4-C5 -8°; C7-C8-N9-O10 63°; C2 on C4 equatorial; N9 on C8 equatorial | 0.003 |
| 3 | O1-C2-O3-H13 -179°; O1-C2-C4-C5 -106°; C7-C8-N9-O10 -122°; C2 on C4 equatorial; N9 on C8 equatorial | 0.241 |
| 4 | O1-C2-O3-H13 0°; O1-C2-C4-C5 -113°; C7-C8-N9-O10 53° | 0.243 |
| 5 | O1-C2-O3-H13 178°; O1-C2-C4-C5 -22°; C7-C8-N9-O10 -122°; C2 on C4 equatorial; N9 on C8 equatorial | 0.250 |

## O=C(CC(F)F)OC(=O)C[C@H]1CO1

| conformer | shape | energy above the lowest (eV) |
| --- | --- | --- |
| 1 | O1-C2-C3-C4 24°; C2-C3-C4-F5 -173°; O1-C2-O7-C8 141°; C2-O7-C8-O9 -18°; O7-C8-C10-C11 -100° | 0.000 |
| 2 | O1-C2-C3-C4 -27°; C2-C3-C4-F5 -69°; O1-C2-O7-C8 -145°; C2-O7-C8-O9 10°; O7-C8-C10-C11 163° | 0.024 |
| 3 | O1-C2-C3-C4 30°; C2-C3-C4-F5 67°; O1-C2-O7-C8 -8°; C2-O7-C8-O9 128°; O7-C8-C10-C11 -32° | 0.029 |
| 4 | O1-C2-C3-C4 25°; C2-C3-C4-F5 70°; O1-C2-O7-C8 -6°; C2-O7-C8-O9 127°; O7-C8-C10-C11 -160° | 0.047 |
| 5 | O1-C2-C3-C4 34°; C2-C3-C4-F5 -174°; O1-C2-O7-C8 -9°; C2-O7-C8-O9 142°; O7-C8-C10-C11 -153° | 0.049 |

## CSc1nnc(C(F)F)nc1CC(=O)[C@]1(N)CSC[C@@H]1N(C)C

| conformer | shape | energy above the lowest (eV) |
| --- | --- | --- |
| 1 | C1-S2-C3-N4 4°; N5-C6-C7-F8 117°; N10-C11-C12-C13 108°; C11-C12-C13-O14 108°; C12-C13-C15-N16 -46° | 0.000 |
| 2 | C1-S2-C3-N4 -1°; N5-C6-C7-F8 -118°; N10-C11-C12-C13 -99°; C11-C12-C13-O14 -136°; C12-C13-C15-N16 -62° | 0.028 |
| 3 | C1-S2-C3-N4 -5°; N5-C6-C7-F8 121°; N10-C11-C12-C13 -85°; C11-C12-C13-O14 -64°; C12-C13-C15-N16 -62° | 0.076 |
| 4 | C1-S2-C3-N4 0°; N5-C6-C7-F8 119°; N10-C11-C12-C13 -96°; C11-C12-C13-O14 -4°; C12-C13-C15-N16 169° | 0.087 |
| 5 | C1-S2-C3-N4 0°; N5-C6-C7-F8 -75°; N10-C11-C12-C13 100°; C11-C12-C13-O14 -1°; C12-C13-C15-N16 -50° | 0.159 |

## C[Si](C)(CNO)[C@H](CNN)Oc1cc(N)on1

| conformer | shape | energy above the lowest (eV) |
| --- | --- | --- |
| 1 | C1-Si2-C4-N5 -91°; Si2-C4-N5-O6 -80°; C4-N5-O6-H27 125°; C1-Si2-C7-C8 47°; Si2-C7-C8-N9 160° | 0.000 |
| 2 | C1-Si2-C4-N5 159°; Si2-C4-N5-O6 39°; C4-N5-O6-H27 125°; C1-Si2-C7-C8 83°; Si2-C7-C8-N9 -178°; hydrogen bond N5-H···N17 2.17 Å | 0.186 |
| 3 | C1-Si2-C4-N5 31°; Si2-C4-N5-O6 157°; C4-N5-O6-H27 126°; C1-Si2-C7-C8 -51°; Si2-C7-C8-N9 -44° | 0.218 |
| 4 | C1-Si2-C4-N5 -75°; Si2-C4-N5-O6 -82°; C4-N5-O6-H27 112°; C1-Si2-C7-C8 34°; Si2-C7-C8-N9 63° | 0.262 |
| 5 | C1-Si2-C4-N5 41°; Si2-C4-N5-O6 -81°; C4-N5-O6-H27 127°; C1-Si2-C7-C8 -59°; Si2-C7-C8-N9 -178°; hydrogen bond N10-H···N17 2.26 Å | 0.271 |